Bond lengths and angles of FC(F)COCC(F)(F)F, computed (gas phase, atoms numbered as in the SMILES, hydrogens last)

bond: length (Å)
F1-C2: 1.361
C2-F3: 1.355
C2-C4: 1.509
C4-O5: 1.413
O5-C6: 1.404
C6-C7: 1.514
C7-F8: 1.337
C7-F9: 1.339
C7-F10: 1.331

angle: value (degrees)
F1-C2-F3: 107.4
F1-C2-C4: 109.9
F3-C2-C4: 109.0
C2-C4-O5: 110.0
C4-O5-C6: 115.4
O5-C6-C7: 110.9
C6-C7-F8: 109.8
C6-C7-F9: 111.8
C6-C7-F10: 112.1
F8-C7-F9: 107.7
F8-C7-F10: 107.9
F9-C7-F10: 107.4